Enthalpies of isomers (computed, gas phase, 298.15 K)

**C6H10N2 (±0.18 kcal/mol)**

isomer: ΔH relative to the lowest isomer listed (kcal/mol)
- CCC/C=N/CC#N: 0.0
- CCC/C=N\CC#N: 2.5

**C7H13NO4S (±0.2 kcal/mol)**

- CN(C)[C@H]1C[C@H](S(C)(=O)=O)C(=O)O1: 0.0
- CN(C)[C@H]1C[C@@H](S(C)(=O)=O)C(=O)O1: 0.4

**C5H10N2S (±0.18 kcal/mol)**

- CS/N=C/C=C/CN: 0.0
- CS/N=C\C=C\CN: 0.6
- CS/N=C/C=C\CN: 2.1
- CS/N=C\C=C/CN: 3.0

**C12H13N7O (±0.9 kcal/mol)**

- CCOc1nnc(CNc2ncc[nH]2)c2cncnc12: 0.0
- O=C(Nc1cncnc1)/C(=N/C1CCC1)n1nccn1: 22.7

**C9H15N (±0.2 kcal/mol)**

- C1CC[C@]23CC[C@H]2N[C@H]3C1: 6.7
- C1CC[C@]23CC[C@H]2N[C@@H]3C1: 0.0

**C9H15BClN5O2S (±0.3 kcal/mol)**

- C[C@]12CCN([C@@H](CCl)c3nnns3)[C@@]1(B(O)O)NC2: 0.0
- C[C@]12CCN([C@H](CCl)c3nnns3)[C@@]1(B(O)O)NC2: 1.0

**C7H7NO (±0.19 kcal/mol)**

- C=C/C=C(/C=O)CC#N: 0.0
- C=C/C=C(\C=O)CC#N: 0.8

**C12H17NO2 (±0.2 kcal/mol)**

- c1noc2c1C[C@H]1CCCCCC[C@@H]1O2: 0.0
- c1noc2c1C[C@H]1CCCCCC[C@H]1O2: 1.8